Electron affinities of radicals (computed, isolated molecules, 298.15 K, ±1.9 kJ/mol):

radical: anion | electron affinity (kJ/mol)
C=C[C](C=O)OC=N: C=C[C-](C=O)OC=N | 204.4
[CH2]S(=O)C=C(C)O: [CH2-]S(=O)C=C(C)O | 209.0
[O]CC=Cc1ccc([N+](=O)[O-])cc1: O=[N+]([O-])c1ccc(C=CC[O-])cc1 | 248.6
CC([O])=CS(C)=O: CC([O-])=CS(C)=O | 258.3
[CH2]C(=O)On1ccc(=O)cc1: [CH2-]C(=O)On1ccc(=O)cc1 | 280.3
C#CC([O])(O)CCN: C#CC([O-])(O)CCN | 293.6
[C]#CC(O)(O)CCN: [C-]#CC(O)(O)CCN | 332.3
[O]c1nccc([N+](=O)[O-])n1: O=[N+]([O-])c1ccnc([O-])n1 | 386.9